# Computed reaction enthalpies from bond strengths (gas phase, 298.15 K, bond dissociation enthalpies in kJ/mol, from a machine-learned potential, ±2 kJ/mol)

COC(=O)CN=CCN + chloromethane (CCl) → CC=NCC(=O)OC + NCCl: ΔH -24 kJ/mol
  broken: C-C in COC(=O)CN=CCN 353, C-Cl in chloromethane (CCl) 350
  formed: C-C in CC=NCC(=O)OC 384, C-Cl in NCCl 343